# Calculated conformers (gas phase, atoms numbered as in the SMILES, hydrogens last, machine-learned potential, ±0.4 kJ/mol)

## CCCC(=O)SCc1ccc([N+](=O)[O-])cc1

conformer: shape | ΔE (kJ/mol)
1: C1-C2-C3-C4 -58°; C2-C3-C4-O5 100°; C3-C4-S6-C7 169°; C4-S6-C7-C8 -80°; S6-C7-C8-C9 103° | 0.0
2: C1-C2-C3-C4 -65°; C2-C3-C4-O5 86°; C3-C4-S6-C7 179°; C4-S6-C7-C8 85°; S6-C7-C8-C9 80° | 2.6
3: C1-C2-C3-C4 -67°; C2-C3-C4-O5 -41°; C3-C4-S6-C7 177°; C4-S6-C7-C8 -177°; S6-C7-C8-C9 87° | 5.4
4: C1-C2-C3-C4 -177°; C2-C3-C4-O5 57°; C3-C4-S6-C7 179°; C4-S6-C7-C8 179°; S6-C7-C8-C9 86° | 6.5
5: C1-C2-C3-C4 -178°; C2-C3-C4-O5 77°; C3-C4-S6-C7 177°; C4-S6-C7-C8 -177°; S6-C7-C8-C9 -87° | 6.6

## C=CCOC/C=C/[SiH3]

1: C1-C2-C3-O4 124°; C2-C3-O4-C5 -71°; C3-O4-C5-C6 -179°; O4-C5-C6-C7 -1° | 0.0
2: C1-C2-C3-O4 -124°; C2-C3-O4-C5 72°; C3-O4-C5-C6 -177°; O4-C5-C6-C7 2° | 0.1
3: C1-C2-C3-O4 0°; C2-C3-O4-C5 180°; C3-O4-C5-C6 -179°; O4-C5-C6-C7 1° | 0.2
4: C1-C2-C3-O4 8°; C2-C3-O4-C5 82°; C3-O4-C5-C6 -171°; O4-C5-C6-C7 3° | 1.2
5: C1-C2-C3-O4 128°; C2-C3-O4-C5 -174°; C3-O4-C5-C6 82°; O4-C5-C6-C7 8° | 2.3

## O=[N+]([O-])c1c(NS(=O)(=O)c2nnsn2)cnnc1/C=N\O

1: O1-N2-C4-C5 -42°; C4-C5-N6-S7 -126°; C5-N6-S7-O8 -45°; N6-S7-C10-N11 -176°; N17-C18-C19-N20 133°; hydrogen bond N6-H···O1 1.97 Å | 0.0
2: O1-N2-C4-C5 139°; C4-C5-N6-S7 173°; C5-N6-S7-O8 48°; N6-S7-C10-N11 171°; N17-C18-C19-N20 131°; hydrogen bond N6-H···O3 1.92 Å | 6.7

## CC(=O)O[C@@H]1CN1C(C)=O

1: C1-C2-O4-C5 -178°; C2-O4-C5-C6 158°; C6-N7-C8-C9 151° | 0.0
2: C1-C2-O4-C5 -179°; C2-O4-C5-C6 159°; C6-N7-C8-C9 152° | 0.0
3: C1-C2-O4-C5 179°; C2-O4-C5-C6 -104°; C6-N7-C8-C9 149° | 10.4
4: C1-C2-O4-C5 178°; C2-O4-C5-C6 170°; C6-N7-C8-C9 -145° | 11.7

## C=C[C@@H]1C[C@@H](OC(C)=O)CO1

1: C1-C2-C3-C4 -116°; C4-C5-O6-C7 -174°; C5-O6-C7-C8 -180° | 0.0
2: C1-C2-C3-C4 114°; C4-C5-O6-C7 -175°; C5-O6-C7-C8 -180° | 0.9
3: C1-C2-C3-C4 -118°; C4-C5-O6-C7 -82°; C5-O6-C7-C8 179° | 1.4
4: C1-C2-C3-C4 -18°; C4-C5-O6-C7 -175°; C5-O6-C7-C8 -180° | 3.7
5: C1-C2-C3-C4 123°; C4-C5-O6-C7 -174°; C5-O6-C7-C8 177° | 4.9

## C=C[C@@H]1C[C@H](OC(C)=O)CO1

1: C1-C2-C3-C4 -117°; C4-C5-O6-C7 171°; C5-O6-C7-C8 -179° | 0.0
2: C1-C2-C3-C4 114°; C4-C5-O6-C7 77°; C5-O6-C7-C8 -177° | 2.5
3: C1-C2-C3-C4 119°; C4-C5-O6-C7 171°; C5-O6-C7-C8 180° | 3.7
4: C1-C2-C3-C4 -118°; C4-C5-O6-C7 79°; C5-O6-C7-C8 179° | 5.8
5: C1-C2-C3-C4 116°; C4-C5-O6-C7 78°; C5-O6-C7-C8 -180° | 6.5